Distorted molecules, calculated positions (Å) and forces (eV/Å, ±0.009). Atoms in the order of the SMILES, hydrogens last

C1=C(C2CCC2)[C@H]2CC[C@@H]1C2

Energy above the relaxed shape: 10.05 eV

atom x y z Fx Fy Fz
C1 -0.15 0.33 -1.35 -1.65 7.94 -24.06
C2 0.04 -0.05 -0.33 2.73 -7.27 28.11
C3 0.99 0.39 0.93 -0.81 3.13 -1.77
C4 1.93 -0.49 1.68 4.88 -2.32 -15.92
C5 3.13 0.31 1.55 -2.77 6.11 0.86
C6 2.19 1.16 0.48 5.00 1.00 -2.21
C7 -1.22 -0.79 0.20 -0.21 -1.92 2.88
C8 -2.49 0.13 0.04 3.15 5.51 4.16
C9 -2.57 0.58 -1.38 1.44 -7.02 0.80
C10 -1.47 -0.40 -1.90 3.36 4.24 -5.60
C11 -1.56 -1.55 -1.02 2.03 -5.75 -1.73
H12 0.65 1.02 -1.86 -2.11 -1.09 0.23
H13 0.64 1.22 1.70 -0.90 -2.07 -1.33
H14 2.24 -1.42 1.02 -1.50 1.00 1.28
H15 1.65 -0.71 2.45 -4.82 -4.69 14.78
H16 3.06 0.95 2.44 0.91 0.27 0.29
H17 4.11 0.25 1.24 1.72 -1.48 -0.48
H18 2.70 0.79 -0.49 -1.36 0.50 0.89
H19 2.34 2.31 0.44 -0.77 -1.83 0.24
H20 -0.97 -1.43 1.27 -1.30 1.94 -2.92
H21 -2.46 1.15 0.77 0.61 -2.20 -1.77
H22 -3.34 -0.17 0.45 -3.30 -2.47 1.23
H23 -2.40 1.52 -1.40 0.86 5.69 -1.24
H24 -3.40 0.15 -1.81 -2.81 0.08 -1.16
H25 -1.29 -0.48 -3.11 -1.08 -0.19 3.06
H26 -0.61 -2.40 -1.20 -2.82 2.25 0.04
H27 -2.58 -2.06 -1.27 1.53 0.62 1.32

Bond to hydrogen, length, relaxed length, force on H away from its neighbour:
C1–H12 1.17 1.08 -2.18
C3–H13 1.19 1.10 -2.05
C4–H14 1.18 1.09 -1.90
C4–H15 0.85 1.08 16.22
C5–H16 1.10 1.09 0.33
C5–H17 1.03 1.09 1.87
C6–H18 1.16 1.09 -1.51
C6–H19 1.16 1.09 -1.92
C7–H20 1.27 1.09 -3.69
C8–H21 1.25 1.09 -2.80
C8–H22 0.99 1.08 4.09
C9–H23 0.96 1.08 5.78
C9–H24 1.03 1.10 2.72
C10–H25 1.23 1.09 -3.17
C11–H26 1.29 1.09 -3.57
C11–H27 1.17 1.10 -1.89

CS(=O)(=O)[C@H]1C=C1c1ccc(Cl)cc1

Energy above the relaxed shape: 2.90 eV

atom x y z Fx Fy Fz
C1 2.16 -0.47 -3.45 -0.05 -0.01 0.00
S2 1.61 -0.65 -1.78 0.11 0.00 0.09
O3 2.74 -0.41 -0.92 -0.03 -0.02 -0.09
O4 0.86 -1.87 -1.68 -0.03 0.00 -0.01
C5 0.48 0.70 -1.54 0.05 0.02 0.02
C6 -0.98 0.53 -1.82 -0.06 -0.02 0.11
C7 -0.63 0.47 -0.57 0.60 -0.03 0.31
C8 -0.87 0.29 0.84 -6.34 0.39 -3.08
C9 -2.17 0.23 1.34 -1.50 0.08 -0.73
C10 -2.38 0.05 2.70 -0.10 0.01 0.05
C11 -1.28 -0.05 3.55 -0.72 -0.21 1.46
Cl12 -1.55 -0.27 5.24 -0.13 -0.02 0.13
C13 0.02 0.00 3.06 -2.37 -0.94 7.28
C14 -0.08 0.17 1.82 13.95 0.76 -6.44
H15 2.63 0.51 -3.56 0.01 0.01 0.00
H16 2.89 -1.26 -3.61 0.01 -0.01 0.00
H17 1.31 -0.59 -4.12 0.01 0.00 0.00
H18 0.99 1.66 -1.60 -0.02 -0.01 0.00
H19 -1.71 0.51 -2.60 -0.02 0.00 0.00
H20 -3.01 0.31 0.67 -0.20 -0.02 0.08
H21 -3.38 0.00 3.11 0.03 0.00 -0.01
H22 0.85 -0.09 3.74 0.18 0.07 -0.51
H23 1.22 0.21 1.30 -3.38 -0.09 1.34

Bond to hydrogen, length, relaxed length, force on H away from its neighbour:
C1–H15 1.09 1.09 0.01
C1–H16 1.09 1.09 0.01
C1–H17 1.09 1.09 -0.01
C5–H18 1.09 1.09 -0.02
C6–H19 1.07 1.07 0.01
C9–H20 1.08 1.08 0.10
C10–H21 1.08 1.08 -0.03
C13–H22 1.08 1.08 -0.19
C14–H23 1.40 1.08 -3.64

C=C/C=C/C=C/C=C/B(O)O

Energy above the relaxed shape: 7.83 eV

atom x y z Fx Fy Fz
C1 -0.32 -5.71 0.37 -0.18 9.63 3.56
C2 -0.58 -4.33 0.90 0.19 -1.71 -2.07
C3 -0.28 -3.08 0.15 4.12 -10.27 -5.02
C4 -0.58 -1.95 0.54 0.43 10.62 5.10
C5 -0.04 -0.70 -0.06 -1.38 3.62 0.59
C6 -0.18 0.76 0.48 -3.01 -10.87 3.86
C7 0.25 1.72 -0.22 2.86 11.51 -7.26
C8 0.11 3.19 0.13 -3.47 -8.64 5.21
B9 0.47 4.33 -0.60 3.76 0.23 -5.78
O10 0.46 5.49 -0.06 0.87 8.85 -0.55
O11 1.16 4.05 -1.83 0.04 4.52 -1.65
H12 -0.91 -6.29 0.89 -2.53 -4.47 2.13
H13 -0.01 -5.58 -0.56 1.50 -0.88 -3.87
H14 -1.23 -4.02 1.75 0.70 -1.23 -0.21
H15 0.42 -3.24 -0.87 -2.20 0.47 2.43
H16 -0.69 -1.78 1.70 -0.91 -0.53 -2.18
H17 0.33 -0.66 -1.11 -0.09 -0.52 0.82
H18 -0.73 0.88 1.48 1.12 -0.03 -1.49
H19 0.62 1.80 -1.42 -0.61 -1.39 3.37
H20 -0.49 3.25 1.14 1.38 0.34 -1.81
H21 0.82 6.47 -0.66 -1.70 -5.04 2.65
H22 1.39 5.02 -2.34 -0.90 -4.22 2.17

Bond to hydrogen, length, relaxed length, force on H away from its neighbour:
C1–H12 0.98 1.07 5.31
C1–H13 0.99 1.08 3.99
C2–H14 1.11 1.08 -0.91
C3–H15 1.25 1.08 -3.28
C4–H16 1.18 1.09 -2.14
C5–H17 1.11 1.08 -0.82
C6–H18 1.15 1.09 -1.84
C7–H19 1.26 1.08 -3.48
C8–H20 1.18 1.08 -2.24
O10–H21 1.20 0.96 -5.93
O11–H22 1.12 0.95 -4.83